# Conformers of CO[C@@H]1C[C@@H](C(=O)OC2CNCNC2)C[C@H]1NC(=O)c1nn[nH]n1, calculated (isolated molecules, atoms numbered as in the SMILES, hydrogens last, ±0.004 eV)

| conformer | shape | relative energy (eV) |
| --- | --- | --- |
| 1 | C1-O2-C3-C4 -71°; C4-C5-C6-O7 83°; C5-C6-O8-C9 175°; C6-O8-C9-C10 -81°; C15-C16-N17-C18 -67°; O8 on C9 axial | 0.000 |
| 2 | C1-O2-C3-C4 -74°; C4-C5-C6-O7 -177°; C5-C6-O8-C9 171°; C6-O8-C9-C10 87°; C15-C16-N17-C18 59°; O8 on C9 axial | 0.010 |
| 3 | C1-O2-C3-C4 70°; C4-C5-C6-O7 16°; C5-C6-O8-C9 -175°; C6-O8-C9-C10 -160°; C15-C16-N17-C18 -73°; O8 on C9 equatorial | 0.035 |
| 4 | C1-O2-C3-C4 -70°; C4-C5-C6-O7 -136°; C5-C6-O8-C9 176°; C6-O8-C9-C10 -82°; C15-C16-N17-C18 -67°; O8 on C9 equatorial | 0.055 |
| 5 | C1-O2-C3-C4 -170°; C4-C5-C6-O7 -128°; C5-C6-O8-C9 178°; C6-O8-C9-C10 160°; C15-C16-N17-C18 -96°; O8 on C9 equatorial | 0.140 |